Reaction energies (calculated, isolated molecules, 298.15 K, machine-learned potential, ±3 kJ/mol):

reaction: type | reaction enthalpy (kJ/mol) | Gibbs energy of reaction (kJ/mol)
- C#Cc1ccnc(C)n1 + [H][H] = C=Cc1ccnc(C)n1: hydrogenation of the C#C bond to C=C | -187.9 | -150.5
- C#Cc1ccnc(C)n1 + ClCl = C#Cc1cc(Cl)nc(C)n1 + Cl: chlorination of the aromatic ring | -128.4 | -126.4
- C#Cc1ccnc(C)n1 + O[N+](=O)[O-] = C#Cc1cc([N+](=O)[O-])nc(C)n1 + O: nitration of the aromatic ring with nitric acid | -111.1 | -105.7
- C#Cc1ccnc(C)n1 + O[N+](=O)[O-] = C#Cc1nc(C)ncc1[N+](=O)[O-] + O: nitration of the aromatic ring with nitric acid | -94.2 | -88.9
- C#Cc1ccnc(C)n1 + ClCl = C#Cc1nc(C)ncc1Cl + Cl: chlorination of the aromatic ring | -112.0 | -110.0
- C#Cc1ccnc(C)n1 + ClCl = C#Cc1ccnc(CCl)n1 + Cl: chlorination of a saturated carbon | -104.6 | -100.4
- C#Cc1ccnc(N(C)C)n1 + O[N+](=O)[O-] = C#Cc1cc([N+](=O)[O-])nc(N(C)C)n1 + O: nitration of the aromatic ring with nitric acid | -118.0 | -112.9
- C#Cc1ccnc(N(C)C)n1 + ClCl = C#Cc1cc(Cl)nc(N(C)C)n1 + Cl: chlorination of the aromatic ring | -131.7 | -129.9
- C#Cc1ccnc(N(C)C)n1 + ClCl = C#Cc1ccnc(N(C)CCl)n1 + Cl: chlorination of a saturated carbon | -134.0 | -127.7
- C#Cc1ccnc(N(C)C)n1 + O[N+](=O)[O-] = C#Cc1nc(N(C)C)ncc1[N+](=O)[O-] + O: nitration of the aromatic ring with nitric acid | -104.9 | -99.8
- C#Cc1ccnc(N(C)C)n1 + ClCl = C#Cc1nc(N(C)C)ncc1Cl + Cl: chlorination of the aromatic ring | -111.2 | -108.9
- C#Cc1ccnc(N(C)C)n1 + [H][H] = C=Cc1ccnc(N(C)C)n1: hydrogenation of the C#C bond to C=C | -186.4 | -148.2
- C#Cc1ccnc(NC(C)=O)n1 + [H][H] = C=Cc1ccnc(NC(C)=O)n1: hydrogenation of the C#C bond to C=C | -189.1 | -151.2
- C#Cc1ccnc(NC(C)=O)n1 + ClCl = C#Cc1ccnc(NC(=O)CCl)n1 + Cl: chlorination of a saturated carbon | -99.1 | -95.0
- C#Cc1ccnc(NC(C)=O)n1 + O[N+](=O)[O-] = C#Cc1nc(NC(C)=O)ncc1[N+](=O)[O-] + O: nitration of the aromatic ring with nitric acid | -94.0 | -87.5
- C#Cc1ccnc(NC(C)=O)n1 + O[N+](=O)[O-] = C#Cc1cc([N+](=O)[O-])nc(NC(C)=O)n1 + O: nitration of the aromatic ring with nitric acid | -109.4 | -103.6
- C#Cc1ccnc(NC(C)=O)n1 + O = C#Cc1ccnc(N)n1 + CC(=O)O: hydrolysis of the C(=O)-N bond | -12.0 | -19.9
- C#Cc1ccnc(NC(C)=O)n1 + ClCl = C#Cc1nc(NC(C)=O)ncc1Cl + Cl: chlorination of the aromatic ring | -109.2 | -106.8
- C#Cc1ccnc(NC(C)=O)n1 + ClCl = C#Cc1cc(Cl)nc(NC(C)=O)n1 + Cl: chlorination of the aromatic ring | -126.7 | -124.5
- C#Cc1ccnc(O)n1 + ClCl = C#Cc1cc(Cl)nc(O)n1 + Cl: chlorination of the aromatic ring | -126.5 | -124.5
- C#Cc1ccnc(O)n1 + O[N+](=O)[O-] = C#Cc1cc([N+](=O)[O-])nc(O)n1 + O: nitration of the aromatic ring with nitric acid | -106.7 | -101.3
- C#Cc1ccnc(O)n1 + ClCl = C#Cc1nc(O)ncc1Cl + Cl: chlorination of the aromatic ring | -108.7 | -106.9
- C#Cc1ccnc(O)n1 + [H][H] = C=Cc1ccnc(O)n1: hydrogenation of the C#C bond to C=C | -189.7 | -152.1
- C#Cc1ccnc(O)n1 + O[N+](=O)[O-] = C#Cc1nc(O)ncc1[N+](=O)[O-] + O: nitration of the aromatic ring with nitric acid | -93.4 | -87.9